Reaction energies, computed (isolated molecules, 298.15 K, ±0.6 kcal/mol):

reaction: heat of reaction (kcal/mol), ΔG (kcal/mol)
C#Cc1nc([N+](=O)[O-])c[nH]1 + [H][H] (hydrogen) → C=Cc1nc([N+](=O)[O-])c[nH]1: -45.2, -36.3
C#Cc1nc([N+](=O)[O-])c[nH]1 + ClCl (chlorine) → C#Cc1nc([N+](=O)[O-])c(Cl)[nH]1 + Cl (hydrogen chloride): -22.6, -22.1